# Computed reaction energies (isolated molecules, 298.15 K, ±3 kJ/mol)

reaction	heat of reaction (kJ/mol)	ΔG (kJ/mol)
CC#CCC(=O)C(=O)COC + hydrogen cyanide, C#N → CC#CCC(O)(C#N)C(=O)COC	-62	-12
CC#CCC(=O)C(=O)COC + methanol, CO → CC#CCC(=O)C(O)(COC)OC	-58	-2
CPC1CCC1 + chlorine, ClCl → CPC1CCC1Cl + hydrogen chloride, Cl	-139	-137
CPC1CCC1 + chlorine, ClCl → CPC1CC(Cl)C1 + hydrogen chloride, Cl	-137	-135